Distorted molecules: calculated positions (Å) and forces (kJ/mol/Å, ±0.9); atoms in the order of the SMILES, hydrogens last

BrCSSCBr:

Energy above the relaxed shape: 8.8 kJ/mol

Br1: at (1.636, 0.568, 2.682); force (15.4, -12.7, 14.3)
C2: at (0.724, 1.249, 1.125); force (16.2, 1.1, 12.1)
S3: at (-0.953, 0.701, 0.970); force (-76.1, 140.9, 29.4)
S4: at (-0.835, -1.184, 0.497); force (12.3, -164.3, -75.9)
C5: at (-0.838, -1.203, -1.325); force (1.2, 33.5, 45.3)
Br6: at (0.828, -0.622, -2.133); force (9.4, -1.4, -3.9)
H7: at (1.281, 0.959, 0.254); force (31.6, -1.5, -18.9)
H8: at (0.690, 2.321, 1.245); force (-1.7, 22.1, -7.8)
H9: at (-1.016, -2.219, -1.648); force (-1.2, -14.8, 3.1)
H10: at (-1.595, -0.526, -1.701); force (-7.0, -2.9, 2.2)

N#CCc1cccc(CCO)c1:

Energy above the relaxed shape: 181.9 kJ/mol

N1: at (-2.035, -0.383, 3.949); force (172.6, 818.2, -859.4)
C2: at (-1.836, 0.565, 2.955); force (-173.5, -821.1, 861.8)
C3: at (-1.611, 1.556, 1.898); force (5.2, 1.1, -4.9)
C4: at (-0.449, 1.172, 1.010); force (3.7, -2.1, -1.7)
C5: at (0.847, 1.538, 1.354); force (1.7, 0.6, 1.3)
C6: at (1.912, 1.163, 0.541); force (-2.0, 0.9, 0.8)
C7: at (1.683, 0.423, -0.611); force (-1.5, -1.0, -1.4)
C8: at (0.387, 0.048, -0.972); force (1.3, 1.4, 1.1)
C9: at (0.145, -0.806, -2.184); force (2.2, -3.7, -1.6)
C10: at (0.330, -2.289, -1.869); force (-1.2, 1.6, 1.8)
O11: at (-0.603, -2.759, -0.916); force (-0.3, -1.0, -4.8)
C12: at (-0.670, 0.430, -0.148); force (-2.4, -0.3, 0.0)
H13: at (-2.526, 1.643, 1.314); force (-5.8, -0.2, -1.7)
H14: at (-1.429, 2.520, 2.372); force (-0.1, 3.9, 3.5)
H15: at (1.026, 2.114, 2.252); force (-0.4, -0.2, 0.3)
H16: at (2.918, 1.454, 0.807); force (0.9, 0.2, 0.0)
H17: at (2.514, 0.137, -1.243); force (0.3, 0.1, 0.2)
H18: at (-0.868, -0.655, -2.555); force (-1.2, 1.0, -0.1)
H19: at (0.840, -0.530, -2.980); force (-0.1, 0.2, 0.5)
H20: at (0.163, -2.880, -2.767); force (-0.5, -0.1, -0.2)
H21: at (1.355, -2.468, -1.532); force (0.8, -0.1, 0.3)
H22: at (-0.444, -2.300, -0.088); force (0.7, 1.1, 3.6)
H23: at (-1.680, 0.146, -0.419); force (-0.4, -0.3, 0.5)